# Conformers, calculated (isolated molecules, atoms numbered as in the SMILES, hydrogens last, from a machine-learned potential, ±0.1 kcal/mol)

## CC(=O)N/C=C\[C@H]1C[C@H]1[Si](C)(C)C

| conformer | shape | relative energy (kcal/mol) |
| --- | --- | --- |
| 1 | C1-C2-N4-C5 -179°; C2-N4-C5-C6 179°; C5-C6-C7-C8 -160°; C8-C9-Si10-C11 145° | 0.00 |
| 2 | C1-C2-N4-C5 -177°; C2-N4-C5-C6 178°; C5-C6-C7-C8 -158°; C8-C9-Si10-C11 -97° | 0.00 |
| 3 | C1-C2-N4-C5 -179°; C2-N4-C5-C6 -178°; C5-C6-C7-C8 55°; C8-C9-Si10-C11 -98° | 0.54 |
| 4 | C1-C2-N4-C5 179°; C2-N4-C5-C6 -179°; C5-C6-C7-C8 53°; C8-C9-Si10-C11 20° | 0.62 |
| 5 | C1-C2-N4-C5 2°; C2-N4-C5-C6 -178°; C5-C6-C7-C8 -163°; C8-C9-Si10-C11 21° | 1.41 |

## CC(=O)N/C=C\[C@H]1C[C@@H]1[Si](C)(C)C

| conformer | shape | relative energy (kcal/mol) |
| --- | --- | --- |
| 1 | C1-C2-N4-C5 -178°; C2-N4-C5-C6 180°; C5-C6-C7-C8 -128°; C8-C9-Si10-C11 -152° | 0.00 |
| 2 | C1-C2-N4-C5 177°; C2-N4-C5-C6 -178°; C5-C6-C7-C8 -128°; C8-C9-Si10-C11 -37° | 0.13 |
| 3 | C1-C2-N4-C5 -178°; C2-N4-C5-C6 180°; C5-C6-C7-C8 58°; C8-C9-Si10-C11 -150° | 1.25 |
| 4 | C1-C2-N4-C5 -178°; C2-N4-C5-C6 -180°; C5-C6-C7-C8 58°; C8-C9-Si10-C11 -28° | 1.30 |
| 5 | C1-C2-N4-C5 4°; C2-N4-C5-C6 174°; C5-C6-C7-C8 -125°; C8-C9-Si10-C11 -26° | 1.46 |

## CC(=O)N/C=C/[C@H]1C[C@H]1c1ccc([N+](=O)[O-])cc1

| conformer | shape | relative energy (kcal/mol) |
| --- | --- | --- |
| 1 | C1-C2-N4-C5 -177°; C2-N4-C5-C6 175°; C5-C6-C7-C8 25°; C8-C9-C10-C11 10°; C12-C13-N14-O15 1° | 0.00 |
| 2 | C1-C2-N4-C5 178°; C2-N4-C5-C6 179°; C5-C6-C7-C8 148°; C8-C9-C10-C11 146°; C12-C13-N14-O15 179° | 0.16 |
| 3 | C1-C2-N4-C5 -179°; C2-N4-C5-C6 179°; C5-C6-C7-C8 149°; C8-C9-C10-C11 143°; C12-C13-N14-O15 -2° | 0.18 |
| 4 | C1-C2-N4-C5 -177°; C2-N4-C5-C6 -3°; C5-C6-C7-C8 148°; C8-C9-C10-C11 -33°; C12-C13-N14-O15 -1° | 1.89 |

## CC(=O)N/C=C\[C@H]1C[C@H]1c1ccc([N+](=O)[O-])cc1

| conformer | shape | relative energy (kcal/mol) |
| --- | --- | --- |
| 1 | C1-C2-N4-C5 -171°; C2-N4-C5-C6 173°; C5-C6-C7-C8 -133°; C8-C9-C10-C11 -159°; C12-C13-N14-O15 -2° | 0.00 |
| 2 | C1-C2-N4-C5 -173°; C2-N4-C5-C6 173°; C5-C6-C7-C8 -132°; C8-C9-C10-C11 24°; C12-C13-N14-O15 176° | 0.06 |
| 3 | C1-C2-N4-C5 -178°; C2-N4-C5-C6 -178°; C5-C6-C7-C8 55°; C8-C9-C10-C11 19°; C12-C13-N14-O15 180° | 1.08 |
| 4 | C1-C2-N4-C5 180°; C2-N4-C5-C6 -179°; C5-C6-C7-C8 57°; C8-C9-C10-C11 -19°; C12-C13-N14-O15 180° | 1.70 |
| 5 | C1-C2-N4-C5 -177°; C2-N4-C5-C6 -180°; C5-C6-C7-C8 -171°; C8-C9-C10-C11 -43°; C12-C13-N14-O15 1° | 2.06 |

## CC(=O)N/C=C/[C@H]1C[C@H]1c1ccccc1

| conformer | shape | relative energy (kcal/mol) |
| --- | --- | --- |
| 1 | C1-C2-N4-C5 179°; C2-N4-C5-C6 180°; C5-C6-C7-C8 147°; C8-C9-C10-C11 144° | 0.00 |
| 2 | C1-C2-N4-C5 -179°; C2-N4-C5-C6 179°; C5-C6-C7-C8 146°; C8-C9-C10-C11 150° | 0.03 |
| 3 | C1-C2-N4-C5 177°; C2-N4-C5-C6 -179°; C5-C6-C7-C8 148°; C8-C9-C10-C11 141° | 0.12 |
| 4 | C1-C2-N4-C5 -179°; C2-N4-C5-C6 178°; C5-C6-C7-C8 27°; C8-C9-C10-C11 10° | 0.46 |
| 5 | C1-C2-N4-C5 179°; C2-N4-C5-C6 176°; C5-C6-C7-C8 23°; C8-C9-C10-C11 7° | 0.47 |

## CC(=O)N/C=C/[C@H]1C[C@@H]1c1ccccc1

| conformer | shape | relative energy (kcal/mol) |
| --- | --- | --- |
| 1 | C1-C2-N4-C5 178°; C2-N4-C5-C6 179°; C5-C6-C7-C8 23°; C8-C9-C10-C11 150° | 0.00 |
| 2 | C1-C2-N4-C5 178°; C2-N4-C5-C6 -178°; C5-C6-C7-C8 147°; C8-C9-C10-C11 49° | 0.60 |
| 3 | C1-C2-N4-C5 178°; C2-N4-C5-C6 178°; C5-C6-C7-C8 24°; C8-C9-C10-C11 55° | 1.15 |
| 4 | C1-C2-N4-C5 178°; C2-N4-C5-C6 -178°; C5-C6-C7-C8 -96°; C8-C9-C10-C11 49° | 1.18 |
| 5 | C1-C2-N4-C5 -177°; C2-N4-C5-C6 178°; C5-C6-C7-C8 -32°; C8-C9-C10-C11 -133° | 2.24 |